A distorted molecule, calculated positions (Å) and forces (meV/Å, ±9). Atoms in the order of the SMILES, hydrogens last

O[C@@H]1O[C@H]1OC(F)(F)F

Energy above the relaxed shape: 2415 meV

atom x y z Fx Fy Fz
O1 -1.360 -2.287 -0.248 -1937 -1822 -1461
C2 -1.154 -1.003 -0.538 911 1896 -1970
O3 0.226 -0.790 -1.233 -1545 507 -791
C4 0.032 -0.311 0.057 1635 -13375 -239
O5 -0.135 0.839 0.313 500 14034 3754
C6 1.043 1.596 0.698 -318 860 -4233
F7 1.887 1.527 -0.432 -1371 701 1997
F8 0.709 2.926 0.911 580 -3462 -137
F9 1.720 1.061 1.652 -434 341 933
H10 -1.867 -2.730 -1.015 1292 1089 1859
H11 -2.042 -0.353 -1.071 2462 -1669 1501
H12 0.756 -0.901 0.793 -1776 900 -1215

Bond to hydrogen, length, relaxed length, force on H away from its neighbour:
O1–H10 1.021 0.959 -2512
C2–H11 1.223 1.082 -3329
C4–H12 1.189 1.082 -2280